A relaxed molecule, calculated positions (Å). Atoms in the order of the SMILES, hydrogens last

Cc1ccc(C[C@@H](O)[C@@H](O)C(=O)O)cc1

| atom | x (Å) | y (Å) | z (Å) |
| --- | --- | --- | --- |
| C1 | -2.329 | 1.318 | -3.910 |
| C2 | -1.696 | 0.752 | -2.670 |
| C3 | -0.534 | -0.019 | -2.754 |
| C4 | 0.067 | -0.535 | -1.615 |
| C5 | -0.480 | -0.304 | -0.351 |
| C6 | 0.210 | -0.813 | 0.884 |
| C7 | 1.347 | 0.122 | 1.293 |
| O8 | 0.871 | 1.438 | 1.548 |
| C9 | 2.016 | -0.282 | 2.603 |
| O10 | 1.126 | -0.139 | 3.693 |
| C11 | 2.485 | -1.725 | 2.536 |
| O12 | 3.272 | -2.101 | 1.712 |
| O13 | 1.943 | -2.541 | 3.444 |
| C14 | -1.641 | 0.460 | -0.266 |
| C15 | -2.240 | 0.981 | -1.411 |
| H16 | -3.308 | 1.740 | -3.693 |
| H17 | -2.451 | 0.548 | -4.672 |
| H18 | -1.710 | 2.106 | -4.337 |
| H19 | -0.099 | -0.220 | -3.725 |
| H20 | 0.965 | -1.132 | -1.705 |
| H21 | -0.498 | -0.894 | 1.709 |
| H22 | 0.628 | -1.804 | 0.695 |
| H23 | 2.111 | 0.132 | 0.512 |
| H24 | 0.294 | 1.691 | 0.821 |
| H25 | 2.900 | 0.345 | 2.747 |
| H26 | 0.645 | 0.683 | 3.544 |
| H27 | 1.342 | -2.005 | 3.984 |
| H28 | -2.092 | 0.637 | 0.703 |
| H29 | -3.147 | 1.565 | -1.319 |

Bonds of each atom but hydrogen, with their lengths:
C1: C2 1.503, H16 1.088, H17 1.090, H18 1.089
C2: C1 1.503, C3 1.397, C15 1.390
C3: C2 1.397, C4 1.387, H19 1.083
C4: C3 1.387, C5 1.397, H20 1.082
C5: C4 1.397, C6 1.503, C14 1.392
C6: C5 1.503, C7 1.528, H21 1.090, H22 1.092
C7: C6 1.528, O8 1.422, C9 1.525, H23 1.093
O8: C7 1.422, H24 0.962
C9: C7 1.525, O10 1.414, C11 1.519, H25 1.093
O10: C9 1.414, H26 0.964
C11: C9 1.519, O12 1.200, O13 1.336
O12: C11 1.200
O13: C11 1.336, H27 0.970
C14: C5 1.392, C15 1.393, H28 1.083
C15: C2 1.390, C14 1.393, H29 1.083

Angles: C1–C2–C3 121°, C1–C2–C15 121°, C3–C2–C15 118°, C2–C3–C4 121°, C3–C4–C5 121°, C4–C5–C6 121°, C4–C5–C14 118°, C6–C5–C14 121°, C5–C6–C7 111°, C6–C7–O8 111°, C6–C7–C9 113°, O8–C7–C9 104°, C7–C9–O10 111°, C7–C9–C11 110°, O10–C9–C11 109°, C9–C11–O12 122°, C9–C11–O13 115°, O12–C11–O13 123°, C5–C14–C15 121°, C2–C15–C14 121°